## Electron affinities of radicals (calculated, isolated molecules, 298.15 K, machine-learned potential, ±1.7 kJ/mol)

radical	anion	electron affinity (kJ/mol)
N=C([O])CF	N=C([O-])CF	299.8
N=C([O])CO	N=C([O-])CO	316.3
N=C([O])COC(F)(F)F	N=C([O-])COC(F)(F)F	324.3